Calculated enthalpies of homolysis (gas phase, 298.15 K, ±0.02 eV)

ClC1CC(Br)CO1:

{"bond": "C-Br", "radicals_formed": "ClC1C[CH]CO1 + [Br]", "enthalpy_of_homolysis_ev": 2.933}
{"bond": "C-Cl", "radicals_formed": "[Cl] + BrC1C[CH]OC1", "enthalpy_of_homolysis_ev": 3.598}
{"bond": "C-H", "radicals_formed": "ClC1CC(Br)[CH]O1 + [H]", "enthalpy_of_homolysis_ev": 3.996}
{"bond": "C-H", "radicals_formed": "Cl[C]1CC(Br)CO1 + [H]", "enthalpy_of_homolysis_ev": 4.184}
{"bond": "C-H", "radicals_formed": "ClC1C[C](Br)CO1 + [H]", "enthalpy_of_homolysis_ev": 4.211}
{"bond": "C-H", "radicals_formed": "ClC1[CH]C(Br)CO1 + [H]", "enthalpy_of_homolysis_ev": 4.223}

ClC1CC(Cc2ccccc2)CO1:

{"bond": "C-C", "radicals_formed": "ClC1C[CH]CO1 + [CH2]c1ccccc1", "enthalpy_of_homolysis_ev": 3.302}
{"bond": "C-Cl", "radicals_formed": "[Cl] + [CH]1CC(Cc2ccccc2)CO1", "enthalpy_of_homolysis_ev": 3.623}
{"bond": "C-H", "radicals_formed": "ClC1CC([CH]c2ccccc2)CO1 + [H]", "enthalpy_of_homolysis_ev": 3.827}
{"bond": "C-H", "radicals_formed": "ClC1CC(Cc2ccccc2)[CH]O1 + [H]", "enthalpy_of_homolysis_ev": 4.159}
{"bond": "C-H", "radicals_formed": "Cl[C]1CC(Cc2ccccc2)CO1 + [H]", "enthalpy_of_homolysis_ev": 4.174}
{"bond": "C-H", "radicals_formed": "ClC1C[C](Cc2ccccc2)CO1 + [H]", "enthalpy_of_homolysis_ev": 4.202}
{"bond": "C-H", "radicals_formed": "ClC1[CH]C(Cc2ccccc2)CO1 + [H]", "enthalpy_of_homolysis_ev": 4.229}
{"bond": "C-C", "radicals_formed": "[CH2]C1COC(Cl)C1 + [c]1ccccc1", "enthalpy_of_homolysis_ev": 4.465}
{"bond": "C-H", "radicals_formed": "ClC1CC(Cc2[c]cccc2)CO1 + [H]", "enthalpy_of_homolysis_ev": 4.876}
{"bond": "C-H", "radicals_formed": "ClC1CC(Cc2c[c]ccc2)CO1 + [H]", "enthalpy_of_homolysis_ev": 4.885}
{"bond": "C-H", "radicals_formed": "ClC1CC(Cc2cc[c]cc2)CO1 + [H]", "enthalpy_of_homolysis_ev": 4.904}

FC(F)(F)C1CC(C2CC2)CO1:

{"bond": "C-H", "radicals_formed": "FC(F)(F)[C]1CC(C2CC2)CO1 + [H]", "enthalpy_of_homolysis_ev": 4.095}
{"bond": "C-C", "radicals_formed": "F[C](F)F + [CH]1CC(C2CC2)CO1", "enthalpy_of_homolysis_ev": 4.116}
{"bond": "C-H", "radicals_formed": "FC(F)(F)C1C[C](C2CC2)CO1 + [H]", "enthalpy_of_homolysis_ev": 4.143}
{"bond": "C-H", "radicals_formed": "FC(F)(F)C1CC(C2CC2)[CH]O1 + [H]", "enthalpy_of_homolysis_ev": 4.161}
{"bond": "C-C", "radicals_formed": "FC(F)(F)C1C[CH]CO1 + [CH]1CC1", "enthalpy_of_homolysis_ev": 4.234}
{"bond": "C-H", "radicals_formed": "FC(F)(F)C1[CH]C(C2CC2)CO1 + [H]", "enthalpy_of_homolysis_ev": 4.333}
{"bond": "C-H", "radicals_formed": "FC(F)(F)C1CC([C]2CC2)CO1 + [H]", "enthalpy_of_homolysis_ev": 4.623}
{"bond": "C-H", "radicals_formed": "FC(F)(F)C1CC(C2[CH]C2)CO1 + [H]", "enthalpy_of_homolysis_ev": 4.728}
{"bond": "C-F", "radicals_formed": "[F] + F[C](F)C1CC(C2CC2)CO1", "enthalpy_of_homolysis_ev": 5.530}

FC(F)(F)C1CC(Cc2ccccc2)CO1:

{"bond": "C-C", "radicals_formed": "FC(F)(F)C1C[CH]CO1 + [CH2]c1ccccc1", "enthalpy_of_homolysis_ev": 3.328}
{"bond": "C-H", "radicals_formed": "FC(F)(F)C1CC([CH]c2ccccc2)CO1 + [H]", "enthalpy_of_homolysis_ev": 3.840}
{"bond": "C-H", "radicals_formed": "FC(F)(F)[C]1CC(Cc2ccccc2)CO1 + [H]", "enthalpy_of_homolysis_ev": 4.078}
{"bond": "C-C", "radicals_formed": "F[C](F)F + [CH]1CC(Cc2ccccc2)CO1", "enthalpy_of_homolysis_ev": 4.111}
{"bond": "C-H", "radicals_formed": "FC(F)(F)C1CC(Cc2ccccc2)[CH]O1 + [H]", "enthalpy_of_homolysis_ev": 4.118}
{"bond": "C-H", "radicals_formed": "FC(F)(F)C1C[C](Cc2ccccc2)CO1 + [H]", "enthalpy_of_homolysis_ev": 4.224}
{"bond": "C-H", "radicals_formed": "FC(F)(F)C1[CH]C(Cc2ccccc2)CO1 + [H]", "enthalpy_of_homolysis_ev": 4.309}
{"bond": "C-C", "radicals_formed": "[CH2]C1COC(C(F)(F)F)C1 + [c]1ccccc1", "enthalpy_of_homolysis_ev": 4.469}
{"bond": "C-H", "radicals_formed": "FC(F)(F)C1CC(Cc2[c]cccc2)CO1 + [H]", "enthalpy_of_homolysis_ev": 4.874}
{"bond": "C-H", "radicals_formed": "FC(F)(F)C1CC(Cc2c[c]ccc2)CO1 + [H]", "enthalpy_of_homolysis_ev": 4.882}
{"bond": "C-H", "radicals_formed": "FC(F)(F)C1CC(Cc2cc[c]cc2)CO1 + [H]", "enthalpy_of_homolysis_ev": 4.900}
{"bond": "C-F", "radicals_formed": "[F] + F[C](F)C1CC(Cc2ccccc2)CO1", "enthalpy_of_homolysis_ev": 5.531}